Conformers, computed (gas phase, atoms numbered as in the SMILES, hydrogens last, from a machine-learned potential, ±0.4 kJ/mol):

CO[C@@H]1CCC(=O)[C@H](C(F)(F)F)C1

{"conformer": "1", "shape": "C1-O2-C3-C4 -163°; C6-C8-C9-F10 59°", "relative_energy_kj_per_mol": 0.0}
{"conformer": "2", "shape": "C1-O2-C3-C4 -74°; C6-C8-C9-F10 59°", "relative_energy_kj_per_mol": 0.6}
{"conformer": "3", "shape": "C1-O2-C3-C4 62°; C6-C8-C9-F10 59°", "relative_energy_kj_per_mol": 8.9}
{"conformer": "4", "shape": "C1-O2-C3-C4 -172°; C6-C8-C9-F10 -59°", "relative_energy_kj_per_mol": 11.4}
{"conformer": "5", "shape": "C1-O2-C3-C4 -67°; C6-C8-C9-F10 -177°", "relative_energy_kj_per_mol": 12.2}

C=C[C@@H]1C[C@@H](S(N)(=O)=O)[C@@H](F)CN[C@@H]2CC[C@@](F)(SC)[C@H]12

{"conformer": "1", "shape": "C1-C2-C3-C4 -112°; C4-C5-S6-N7 -66°; C5-S6-N7-H29 124°; C16-C17-S19-C20 -65°", "relative_energy_kj_per_mol": 0.0}
{"conformer": "2", "shape": "C1-C2-C3-C4 -115°; C4-C5-S6-N7 66°; C5-S6-N7-H29 122°; C16-C17-S19-C20 -57°", "relative_energy_kj_per_mol": 3.7}
{"conformer": "3", "shape": "C1-C2-C3-C4 1°; C4-C5-S6-N7 -60°; C5-S6-N7-H29 118°; C16-C17-S19-C20 -52°", "relative_energy_kj_per_mol": 8.9}
{"conformer": "4", "shape": "C1-C2-C3-C4 -106°; C4-C5-S6-N7 58°; C5-S6-N7-H29 -74°; C16-C17-S19-C20 65°", "relative_energy_kj_per_mol": 11.7}
{"conformer": "5", "shape": "C1-C2-C3-C4 -120°; C4-C5-S6-N7 -170°; C5-S6-N7-H29 104°; C16-C17-S19-C20 67°", "relative_energy_kj_per_mol": 15.9}

C=C[C@@H]1C[C@@H](S(N)(=O)=O)[C@@H](F)CN[C@@H]2CC[C@](F)(SC)[C@@H]12

{"conformer": "1", "shape": "C1-C2-C3-C4 112°; C4-C5-S6-N7 55°; C5-S6-N7-H29 -144°; C16-C17-S19-C20 64°", "relative_energy_kj_per_mol": 0.0}
{"conformer": "2", "shape": "C1-C2-C3-C4 134°; C4-C5-S6-N7 59°; C5-S6-N7-H29 108°; C16-C17-S19-C20 58°", "relative_energy_kj_per_mol": 1.6}
{"conformer": "3", "shape": "C1-C2-C3-C4 -103°; C4-C5-S6-N7 58°; C5-S6-N7-H29 109°; C16-C17-S19-C20 59°", "relative_energy_kj_per_mol": 3.4}
{"conformer": "4", "shape": "C1-C2-C3-C4 132°; C4-C5-S6-N7 -62°; C5-S6-N7-H29 121°; C16-C17-S19-C20 59°", "relative_energy_kj_per_mol": 5.9}
{"conformer": "5", "shape": "C1-C2-C3-C4 118°; C4-C5-S6-N7 62°; C5-S6-N7-H29 -69°; C16-C17-S19-C20 -72°", "relative_energy_kj_per_mol": 7.4}